# Heats of reaction, calculated (gas phase, 298.15 K, from a machine-learned potential, ±3 kJ/mol)

reaction: type | heat of reaction (kJ/mol)
- C=C(C)C(C=O)C=CNC(C)=O + bromine (BrBr) = C=C(C)C(C=O)C(Br)C(Br)NC(C)=O: addition of bromine to the C=C bond | -103.5
- C=C(C)C=CC(C=O)C(=C)C + water (O) = C=C(C)C=CC(C(=C)C)C(O)O: hydration of the carbonyl group | -32.9
- C=C(C)C=CC(C=O)CC + hydroxylamine (NO) = C=C(C)C=CC(C=NO)CC + water (O): oxime formation | -52.0
- C=C(C)C=CC(C=O)CC(=O)O + bromine (BrBr) = CC(Br)(C=CC(C=O)CC(=O)O)CBr: addition of bromine to the C=C bond | -99.7